Calculated reaction enthalpies from bond strengths (gas phase, 298.15 K, bond dissociation enthalpies in kJ/mol, machine-learned potential, ±2 kJ/mol)

CC(=O)C1CCN(C(=O)O)CC1 + water, O → methanol, CO + O=CC1CCN(C(=O)O)CC1
Broken: C-C in CC(=O)C1CCN(C(=O)O)CC1 353.0, O-H in water, O 496.4
Formed: C-O in methanol, CO 384.1, C-H in O=CC1CCN(C(=O)O)CC1 374.3
ΔH = 849.4 - 758.4 = 91.0 kJ/mol

CC(=O)C1CCN(C(N)=O)CC1 + methane, C → CC(=O)C1CCN(C)CC1 + formamide, NC=O
Broken: N-C in CC(=O)C1CCN(C(N)=O)CC1 376.2, C-H in methane, C 438.0
Formed: N-C in CC(=O)C1CCN(C)CC1 339.4, C-H in formamide, NC=O 392.6
ΔH = 814.2 - 732.0 = 82.2 kJ/mol